Computed conformers (isolated molecules, atoms numbered as in the SMILES, hydrogens last, from a machine-learned potential, ±0.1 kcal/mol):

**CC#C[C@H]1N[C@H]1S(C)(=O)=O**

conformer	shape	ΔE (kcal/mol)
1	N5-C6-S7-C8 135°; hydrogen bond N5-H···O10 2.29 Å	0.00
2	N5-C6-S7-C8 -97°	1.30
3	N5-C6-S7-C8 18°	2.35
4	N5-C6-S7-C8 139°	4.39
5	N5-C6-S7-C8 17°	4.91

**CC#C[C@H]1N[C@H]1[S@@](C)=O**

conformer	shape	ΔE (kcal/mol)
1	N5-C6-S7-C8 -101°; hydrogen bond N5-H···O9 2.14 Å	0.00
2	N5-C6-S7-C8 153°	1.67
3	N5-C6-S7-C8 12°	6.89

**CC#C[C@H]1N[C@@H]1[S@@](C)=O**

conformer	shape	ΔE (kcal/mol)
1	N5-C6-S7-C8 -146°	0.00
2	N5-C6-S7-C8 -146°	0.00
3	N5-C6-S7-C8 76°	1.51